Computed reaction energies (isolated molecules, 298.15 K, ±0.03 eV)

reaction	reaction enthalpy (eV)	ΔG (eV)
C=C(C)C(=C=O)COC + O → COCC(=C=O)C(C)CO	-0.243	0.272
C=C(C)C(=C=O)COC + [H][H] → COCC(=C=O)C(C)C	-1.051	-0.665
C=C(C)C(=C=O)COC + C → C=CC(=C=O)COC + CC	0.274	0.236
C=C(C)C(=C=O)COC + C=CC=C → COCC(=C=O)C1(C)CC=CCC1	-1.506	-0.837